Calculated electron affinities of radicals (isolated molecules, 298.15 K, machine-learned potential, ±2 kJ/mol)

| radical | anion | electron affinity (kJ/mol) |
| --- | --- | --- |
| [NH]c1ccc(C2NC2c2cccs2)cc1 | [NH-]c1ccc(C2NC2c2cccs2)cc1 | 184.6 |
| Nc1ccc(C2[N]C2c2cccs2)cc1 | Nc1ccc(C2[N-]C2c2cccs2)cc1 | 169.0 |
| COC(C)(C)C[N]C(C)=O | COC(C)(C)C[N-]C(C)=O | 269.7 |
| [CH2]C(=O)NCC(C)(C)OC | [CH2-]C(=O)NCC(C)(C)OC | 149.7 |
| [CH2]C(=O)NCNC(=O)Cc1ccc(C#N)cc1 | [CH2-]C(=O)NCNC(=O)Cc1ccc(C#N)cc1 | 224.3 |
| CC(=O)[N]CNC(=O)Cc1ccc(C#N)cc1 | CC(=O)[N-]CNC(=O)Cc1ccc(C#N)cc1 | 331.5 |
| CC(=O)NC[N]C(=O)Cc1ccc(C#N)cc1 | CC(=O)NC[N-]C(=O)Cc1ccc(C#N)cc1 | 346.2 |
| CC(=O)NCNC(=O)[CH]c1ccc(C#N)cc1 | CC(=O)NCNC(=O)[CH-]c1ccc(C#N)cc1 | 260.6 |
| [NH]Cc1cccc(OCS)c1 | [NH-]Cc1cccc(OCS)c1 | 131.5 |
| NCc1cccc(OC[S])c1 | NCc1cccc(OC[S-])c1 | 255.3 |
| Cc1ccc([CH]C(=O)OC(C)C)cc1 | Cc1ccc([CH-]C(=O)OC(C)C)cc1 | 183.8 |
| O=C[C]1CCCC(N[N+](=O)[O-])C1 | O=C[C-]1CCCC(N[N+](=O)[O-])C1 | 231.0 |
| CN(C)CCCCCC[O] | CN(C)CCCCCC[O-] | 192.5 |
| [O]C(=O)CC1=CCCS1(=O)=O | O=C([O-])CC1=CCCS1(=O)=O | 380.8 |
| O=C(O)[CH]C1=CCCS1(=O)=O | O=C(O)[CH-]C1=CCCS1(=O)=O | 241.3 |
| O=C(O)CC1=CC[CH]S1(=O)=O | O=C(O)CC1=CC[CH-]S1(=O)=O | 240.0 |
| CSC1=NC(N(C)C)=C[N]1 | CSc1nc(N(C)C)c[n-]1 | 180.7 |